## Reaction thermochemistry, computed (gas phase, 298.15 K, ±0.5 to 1 kcal/mol)

reaction,reaction enthalpy (kcal/mol),ΔG (kcal/mol)
CC(=O)Oc1ncc(-c2ccccc2)cn1 + O[N+](=O)[O-] ⇌ CC(=O)Oc1ncc(-c2ccccc2)c([N+](=O)[O-])n1 + O,-23.6,-22.2
NCC1CCN(F)CC1 + C ⇌ CC1CCN(F)CC1 + CN,3.1,1.2
C#CNC(=O)NF + [H][H] ⇌ C=CNC(=O)NF,-53.8,-44.6
C=Cc1ccc2cc(N(C)C)oc2c1 + Cl ⇌ CN(C)c1cc2ccc(CCCl)cc2o1,-12.7,-2.1
NC(=O)C1CCC(=O)C(Cc2ccccc2)C1 + NO ⇌ NC(=O)C1CCC(=NO)C(Cc2ccccc2)C1 + O,-10.2,-8.4
O=C(O)C1CCCC([N+](=O)[O-])C1 ⇌ O=[N+]([O-])C1CCCCC1 + O=C=O,-6.3,-17.3
Cc1ccc(C(O)(C#N)C[N+](=O)[O-])cc1 + ClCl ⇌ N#CC(O)(C[N+](=O)[O-])c1ccc(CCl)cc1 + Cl,-26.5,-25.3
COC=CCC(C)(C)C + Cl ⇌ COCC(Cl)CC(C)(C)C,-10.3,0.4